Proton affinities of COC(=O)C(Cc1ccncc1)=NO, computed (isolated molecules, 298.15 K, from a machine-learned potential, ±0.03 eV):

ion formed: atom, proton affinity (eV)
- COC(=O)C(Cc1cc[nH+]cc1)=NO: N, 9.945
- COC(=O)C(Cc1ccncc1)=[NH+]O: N, 9.037
- COC(=[OH+])C(Cc1ccncc1)=NO: O, 8.754
- C[OH+]C(=O)C(Cc1ccncc1)=NO: O, 7.941